## Vibrations (computed, isolated molecules, harmonic)

### CS(=O)(=O)CS, C2H6O2S2

Frequencies (harmonic, cm-1): 98, 174, 190, 252, 298, 308, 367, 452, 510, 682, 721, 798, 829, 963, 974, 1002, 1148, 1194, 1249, 1351, 1378, 1431, 1459, 1466, 2703, 3066, 3078, 3148, 3170, 3184
Zero-point energy: 2.334 eV
Entropy at 298.15 K (vibrations below 60 cm^-1 counted as 60): 355.3 J/(mol K)
Rotational constants (GHz): 4.289, 1.592, 1.557

### CC(=O)c1nc(C)cs1, C6H7NOS

Frequencies (harmonic, cm-1): 59, 109, 116, 148, 153, 252, 314, 339, 473, 476, 560, 609, 612, 658, 739, 774, 884, 947, 977, 1018, 1045, 1066, 1086, 1175, 1311, 1339, 1402, 1416, 1466, 1475, 1487, 1487, 1495, 1565, 1749, 3051, 3058, 3122, 3132, 3141, 3173, 3251
Zero-point energy: 3.267 eV
Entropy at 298.15 K (vibrations below 60 cm^-1 counted as 60): 398.5 J/(mol K)
Rotational constants (GHz): 2.565, 1.086, 0.770

### CC(C)(C)[C@H]1CC=CC(=O)C1, C10H16O

Frequencies (harmonic, cm-1): 42, 94, 110, 184, 235, 256, 276, 283, 302, 329, 338, 376, 424, 446, 474, 506, 521, 606, 679, 749, 791, 853, 893, 926, 947, 950, 959, 970, 980, 1009, 1039, 1044, 1082, 1118, 1168, 1184, 1209, 1254, 1272, 1280, 1290, 1313, 1344, 1377, 1397, 1403, 1405, 1422, 1432, 1465, 1480, 1489, 1492, 1498, 1514, 1518, 1528, 1671, 1743, 2990, 3018, 3026, 3026, 3030, 3035, 3086, 3099, 3102, 3106, 3111, 3114, 3116, 3132, 3160, 3199
Zero-point energy: 6.527 eV
Entropy at 298.15 K (vibrations below 60 cm^-1 counted as 60): 431.7 J/(mol K)
Rotational constants (GHz): 1.899, 0.754, 0.624

### C=C[C@H](OC(=O)CS(C)(=O)=O)C(F)F, C7H10F2O4S

Frequencies (harmonic, cm-1): 36, 39, 49, 72, 88, 93, 137, 166, 199, 208, 257, 263, 305, 347, 357, 386, 419, 447, 485, 505, 565, 603, 630, 660, 709, 743, 829, 908, 943, 960, 979, 988, 1004, 1020, 1042, 1103, 1116, 1132, 1148, 1165, 1193, 1253, 1304, 1309, 1326, 1359, 1362, 1387, 1393, 1436, 1445, 1457, 1458, 1463, 1700, 1804, 3064, 3086, 3096, 3121, 3166, 3170, 3175, 3183, 3190, 3260
Zero-point energy: 4.790 eV
Entropy at 298.15 K (vibrations below 60 cm^-1 counted as 60): 516.8 J/(mol K)
Rotational constants (GHz): 1.045, 0.390, 0.350

### CN(C)CS(=O)(=O)c1c[nH]c(Cl)c1, C7H11ClN2O2S

Frequencies (harmonic, cm-1): 38, 44, 59, 104, 127, 163, 207, 246, 253, 265, 276, 317, 334, 339, 413, 428, 466, 505, 512, 552, 587, 638, 650, 796, 807, 827, 873, 928, 959, 969, 1073, 1082, 1092, 1126, 1132, 1152, 1180, 1195, 1229, 1289, 1304, 1317, 1346, 1373, 1408, 1446, 1451, 1461, 1481, 1496, 1504, 1507, 1516, 1521, 1583, 2955, 2958, 2983, 3081, 3094, 3112, 3128, 3155, 3285, 3290, 3675
Zero-point energy: 5.062 eV
Entropy at 298.15 K (vibrations below 60 cm^-1 counted as 60): 487.7 J/(mol K)
Rotational constants (GHz): 0.933, 0.397, 0.324

### CCCO/C=C/C(F)F, C6H10F2O

Frequencies (harmonic, cm-1): 46, 62, 111, 121, 142, 208, 279, 301, 328, 405, 487, 499, 608, 668, 769, 821, 905, 934, 958, 977, 1071, 1082, 1094, 1138, 1183, 1184, 1252, 1284, 1287, 1318, 1366, 1368, 1387, 1421, 1431, 1447, 1488, 1505, 1517, 1522, 1714, 3014, 3043, 3046, 3067, 3091, 3096, 3118, 3134, 3189, 3224
Zero-point energy: 4.259 eV
Entropy at 298.15 K (vibrations below 60 cm^-1 counted as 60): 415.8 J/(mol K)
Rotational constants (GHz): 4.691, 0.538, 0.525